Electron affinities of radicals (computed, gas phase, 298.15 K, from a machine-learned potential, ±0.4 kcal/mol):

| radical | anion | electron affinity (kcal/mol) |
| --- | --- | --- |
| C[CH]C(=O)NCN | C[CH-]C(=O)NCN | 33.5 |
| CCC(=O)[N]CN | CCC(=O)[N-]CN | 64.4 |
| CCC(=O)NC[NH] | CCC(=O)NC[NH-] | 32.9 |
| [CH2]C(=O)CP | [CH2-]C(=O)CP | 46.5 |
| CC(=O)[CH]P | CC(=O)[CH-]P | 48.3 |
| CN(C)c1csc([S])n1 | CN(C)c1csc([S-])n1 | 57.8 |